## Isomers of C9H13N3O3S, computed (gas phase, 298.15 K, machine-learned potential, ±3 kJ/mol)

isomer	enthalpy above the lowest of these (kJ/mol)
O=C(O)C1(NCc2ncsn2)CCOCC1	0
O=CON[C@]1(Sc2cc[nH]c2O)CCNC1	181